Bond dissociation enthalpies of C=CCOC(=O)c1cccc(Br)c1 (calculated, gas phase, 298.15 K, machine-learned potential, ±2 kJ/mol):

{"bond": "C-C", "radicals_formed": "[CH]=C (vinyl radical) + [CH2]OC(=O)c1cccc(Br)c1", "bond_dissociation_enthalpy_kj_per_mol": 416.1}
{"bond": "C-O", "radicals_formed": "[CH2]C=C (allyl radical) + [O]C(=O)c1cccc(Br)c1", "bond_dissociation_enthalpy_kj_per_mol": 312.5}
{"bond": "C-O", "radicals_formed": "C=CC[O] + O=[C]c1cccc(Br)c1", "bond_dissociation_enthalpy_kj_per_mol": 422.2}
{"bond": "C-C", "radicals_formed": "C=CCO[C]=O + Brc1c[c]ccc1", "bond_dissociation_enthalpy_kj_per_mol": 448.5}
{"bond": "C-Br", "radicals_formed": "C=CCOC(=O)c1c[c]ccc1 + [Br] (bromine atom)", "bond_dissociation_enthalpy_kj_per_mol": 342.7}
{"bond": "C-H", "radicals_formed": "[CH]=CCOC(=O)c1cccc(Br)c1 + [H] (hydrogen atom)", "bond_dissociation_enthalpy_kj_per_mol": 467.1}
{"bond": "C-H", "radicals_formed": "C=[C]COC(=O)c1cccc(Br)c1 + [H] (hydrogen atom)", "bond_dissociation_enthalpy_kj_per_mol": 459.1}
{"bond": "C-H", "radicals_formed": "C=C[CH]OC(=O)c1cccc(Br)c1 + [H] (hydrogen atom)", "bond_dissociation_enthalpy_kj_per_mol": 348.4}
{"bond": "C-H", "radicals_formed": "C=CCOC(=O)c1[c]ccc(Br)c1 + [H] (hydrogen atom)", "bond_dissociation_enthalpy_kj_per_mol": 478.7}
{"bond": "C-H", "radicals_formed": "C=CCOC(=O)c1c[c]cc(Br)c1 + [H] (hydrogen atom)", "bond_dissociation_enthalpy_kj_per_mol": 473.3}
{"bond": "C-H", "radicals_formed": "C=CCOC(=O)c1cc[c]c(Br)c1 + [H] (hydrogen atom)", "bond_dissociation_enthalpy_kj_per_mol": 477.6}
{"bond": "C-H", "radicals_formed": "C=CCOC(=O)c1[c]c(Br)ccc1 + [H] (hydrogen atom)", "bond_dissociation_enthalpy_kj_per_mol": 480.6}